# Computed geometry of O=C(O)OB(OCCC[C@@H]1CO1)[C@@H]1C[C@@H](B(O)OCCO)CS1, C12H22B2O8S (isolated molecules, Å, at the energy minimum)

45
O=C(O)OB(OCCC[C@@H]1CO1)[C@@H]1C[C@@H](B(O)OCCO)CS1
H 0.9001 -0.8743 -3.6481
C -1.5292 -1.4030 3.2155
C 0.3944 -0.7696 1.7055
O 2.9399 -0.6132 0.8207
S 2.8149 -0.0962 -2.4061
C -2.0726 2.8071 -1.5256
H -1.1466 0.5399 2.3702
C -2.2024 1.8097 -0.3935
O 0.7510 0.1434 0.6548
H -2.9699 3.4272 -1.5686
C -1.3586 -3.9171 3.8039
C 2.3232 1.0962 -1.0830
O 4.7628 -1.7699 0.9800
C 0.2727 0.8361 -2.4394
H -4.0377 1.3100 -0.8174
H 5.7071 -1.7204 0.7960
H 3.1717 1.7557 -0.9200
H -2.5285 -1.0873 3.5228
O 4.8890 0.2921 0.0969
O -1.1008 0.9691 -4.5445
H 1.4665 2.6360 -2.3204
H 1.0507 -0.6147 2.5625
H -1.1321 -3.6503 4.8288
B 2.0091 0.2037 0.1712
H -1.6833 -0.6513 1.2002
C 1.1172 1.8460 -1.6505
H -1.8972 1.3278 -4.9428
H 1.4753 0.6821 -4.2441
C 4.2508 -0.6053 0.5714
H -2.1986 -3.0860 1.9642
B -0.9695 1.3882 -3.2516
O -1.9532 2.2261 -2.8090
H -1.2852 1.2423 -0.2633
H -0.8738 -1.3010 4.0836
H -1.8052 -4.8910 3.6527
C -1.0487 -0.5072 2.0775
H 0.5599 2.3150 -0.8404
C 1.2643 0.1043 -3.3471
O -3.2242 0.8516 -0.5974
C -1.5879 -2.8520 2.8314
O -0.3455 -3.5661 2.8565
H -2.3694 2.3811 0.5272
H -1.2286 3.4689 -1.3199
H 0.5415 -1.7903 1.3572
H -0.1131 0.1066 -1.7179

Rotational constants (GHz): 0.221, 0.179, 0.112